Conformers of CC(C)(C)[C@@H](O)c1nc(/C(Cl)=N/O)sc1Br, calculated (gas phase, atoms numbered as in the SMILES, hydrogens last, ±0.1 kcal/mol):

conformer: shape, ΔE (kcal/mol)
- 1: C1-C2-C5-O6 -62°; C2-C5-O6-H27 88°; C2-C5-C7-N8 -84°; N8-C9-C10-Cl11 1°; C10-N12-O13-H28 -180°; hydrogen bond O6-H···N8 2.23 Å, 0.00
- 2: C1-C2-C5-O6 176°; C2-C5-O6-H27 88°; C2-C5-C7-N8 -85°; N8-C9-C10-Cl11 1°; C10-N12-O13-H28 0°; hydrogen bond O6-H···N8 2.22 Å, 1.40
- 3: C1-C2-C5-O6 58°; C2-C5-O6-H27 89°; C2-C5-C7-N8 -85°; N8-C9-C10-Cl11 -179°; C10-N12-O13-H28 180°; hydrogen bond O6-H···N8 2.21 Å, 2.09